# Reaction enthalpies from bond strengths (calculated, gas phase, 298.15 K, bond dissociation enthalpies in kcal/mol, ±0.6 kcal/mol)

COc1ccc(CC(=O)CC2CC2)cc1 + Cl -> O=C(CCl)CC1CC1 + COc1ccccc1
Broken: C-C in COc1ccc(CC(=O)CC2CC2)cc1 98.7, Cl-H in Cl 103.0
Formed: C-Cl in O=C(CCl)CC1CC1 76.3, C-H in COc1ccccc1 113.7
ΔH = 201.7 - 190.0 = 11.7 kcal/mol

COc1ccc(CC(=O)CCCO)cc1 + ClCl -> COc1ccc(CC(=O)Cl)cc1 + OCCCCl
Broken: C-C in COc1ccc(CC(=O)CCCO)cc1 86.5, Cl-Cl in ClCl 57.8
Formed: C-Cl in COc1ccc(CC(=O)Cl)cc1 84.4, C-Cl in OCCCCl 85.8
ΔH = 144.3 - 170.2 = -25.9 kcal/mol

COc1ccc(CC(=O)C[SiH3])cc1 + OO -> O=C(O)C[SiH3] + COc1ccc(CO)cc1
Broken: C-C in COc1ccc(CC(=O)C[SiH3])cc1 71.8, O-O in OO 50.1
Formed: C-O in O=C(O)C[SiH3] 108.0, C-O in COc1ccc(CO)cc1 81.0
ΔH = 121.9 - 189.0 = -67.1 kcal/mol